**Conformers of CC(=O)[C@@]12NCCSC[C@@]1(NCCCO)C[C@H]1OCN[C@]1(Cl)[C@H]2Cl (calculated, isolated molecules, atoms numbered as in the SMILES, hydrogens last, from a machine-learned potential, ±0.1 kcal/mol)**

| conformer | shape | relative energy (kcal/mol) |
| --- | --- | --- |
| 1 | C1-C2-C4-N5 48°; C9-C10-N11-C12 64°; C10-N11-C12-C13 -171°; N11-C12-C13-C14 64°; C12-C13-C14-O15 -71°; C2 on C4 axial; N5 on C4 equatorial; C9 on C10 equatorial; N11 on C10 axial; O18 on C17 equatorial; N20 on C21 equatorial; Cl22 on C21 axial; Cl24 on C23 equatorial; hydrogen bond N11-H···O15 2.13 Å | 0.00 |
| 2 | C1-C2-C4-N5 42°; C9-C10-N11-C12 38°; C10-N11-C12-C13 172°; N11-C12-C13-C14 56°; C12-C13-C14-O15 51°; C2 on C4 axial; N5 on C4 equatorial; C9 on C10 equatorial; N11 on C10 axial; O18 on C17 equatorial; N20 on C21 equatorial; Cl22 on C21 axial; Cl24 on C23 equatorial; hydrogen bond N11-H···N5 2.04 Å | 1.15 |
| 3 | C1-C2-C4-N5 44°; C9-C10-N11-C12 42°; C10-N11-C12-C13 176°; N11-C12-C13-C14 75°; C12-C13-C14-O15 -61°; C2 on C4 axial; N5 on C4 equatorial; C9 on C10 equatorial; N11 on C10 axial; O18 on C17 equatorial; N20 on C21 equatorial; Cl22 on C21 axial; Cl24 on C23 equatorial; hydrogen bond N11-H···N5 2.10 Å; hydrogen bond N11-H···O15 2.21 Å | 1.27 |
| 4 | C1-C2-C4-N5 49°; C9-C10-N11-C12 66°; C10-N11-C12-C13 -163°; N11-C12-C13-C14 -48°; C12-C13-C14-O15 -49°; C2 on C4 axial; N5 on C4 equatorial; C9 on C10 equatorial; N11 on C10 axial; O18 on C17 equatorial; N20 on C21 equatorial; Cl22 on C21 axial; Cl24 on C23 equatorial | 1.96 |
| 5 | C1-C2-C4-N5 -136°; C9-C10-N11-C12 53°; C10-N11-C12-C13 173°; N11-C12-C13-C14 -65°; C12-C13-C14-O15 66°; C2 on C4 axial; N5 on C4 equatorial; C9 on C10 equatorial; N11 on C10 axial; O18 on C17 equatorial; N20 on C21 equatorial; Cl22 on C21 axial; Cl24 on C23 equatorial; hydrogen bond N11-H···N5 2.11 Å; hydrogen bond O15-H···N11 1.89 Å | 2.58 |